# Bond dissociation enthalpy by substituent, computed (gas phase, 298.15 K, ±2 kJ/mol)

substituent: molecule; product; bond dissociation enthalpy (kJ/mol)
amino: Nc1c[nH]c2ccccc12; NC1=C[N]c2ccccc21 + [H]; 335
hydroxy: Oc1c[nH]c2ccccc12; OC1=C[N]c2ccccc21 + [H]; 351
methoxy: COc1c[nH]c2ccccc12; COC1=C[N]c2ccccc21 + [H]; 352
2-furyl: c1coc(-c2c[nH]c3ccccc23)c1; C1=C(c2ccco2)c2ccccc2[N]1 + [H]; 353
4-aminophenyl: Nc1ccc(-c2c[nH]c3ccccc23)cc1; Nc1ccc(C2=C[N]c3ccccc32)cc1 + [H]; 358
vinyl: C=Cc1c[nH]c2ccccc12; C=CC1=C[N]c2ccccc21 + [H]; 360
phenoxy: c1ccc(Oc2c[nH]c3ccccc23)cc1; C1=C(Oc2ccccc2)c2ccccc2[N]1 + [H]; 360
acetamido: CC(=O)Nc1c[nH]c2ccccc12; CC(=O)NC1=C[N]c2ccccc21 + [H]; 361
4-methoxyphenyl: COc1ccc(-c2c[nH]c3ccccc23)cc1; COc1ccc(C2=C[N]c3ccccc32)cc1 + [H]; 362
isopropenyl: C=C(C)c1c[nH]c2ccccc12; C=C(C)C1=C[N]c2ccccc21 + [H]; 365
propynyl: CC#Cc1c[nH]c2ccccc12; CC#CC1=C[N]c2ccccc21 + [H]; 365
phenyl: c1ccc(-c2c[nH]c3ccccc23)cc1; C1=C(c2ccccc2)c2ccccc2[N]1 + [H]; 367
fluoro: Fc1c[nH]c2ccccc12; FC1=C[N]c2ccccc21 + [H]; 368
4-chlorophenyl: Clc1ccc(-c2c[nH]c3ccccc23)cc1; Clc1ccc(C2=C[N]c3ccccc32)cc1 + [H]; 368
acetoxy: CC(=O)Oc1c[nH]c2ccccc12; CC(=O)OC1=C[N]c2ccccc21 + [H]; 371
chloro: Clc1c[nH]c2ccccc12; ClC1=C[N]c2ccccc21 + [H]; 371
trifluoromethoxy: FC(F)(F)Oc1c[nH]c2ccccc12; FC(F)(F)OC1=C[N]c2ccccc21 + [H]; 373
bromo: Brc1c[nH]c2ccccc12; BrC1=C[N]c2ccccc21 + [H]; 373
4-pyridyl: c1ccc2c(-c3ccncc3)c[nH]c2c1; C1=C(c2ccncc2)c2ccccc2[N]1 + [H]; 374
methyl: Cc1c[nH]c2ccccc12; CC1=C[N]c2ccccc21 + [H]; 376
ethyl: CCc1c[nH]c2ccccc12; CCC1=C[N]c2ccccc21 + [H]; 376
oxiranyl: c1ccc2c(C3CO3)c[nH]c2c1; C1=C(C2CO2)c2ccccc2[N]1 + [H]; 377
tert-butyl: CC(C)(C)c1c[nH]c2ccccc12; CC(C)(C)C1=C[N]c2ccccc21 + [H]; 378
allyl: C=CCc1c[nH]c2ccccc12; C=CCC1=C[N]c2ccccc21 + [H]; 379
aminomethyl: NCc1c[nH]c2ccccc12; NCC1=C[N]c2ccccc21 + [H]; 380
methoxymethyl: COCc1c[nH]c2ccccc12; COCC1=C[N]c2ccccc21 + [H]; 383
hydroxymethyl: OCc1c[nH]c2ccccc12; OCC1=C[N]c2ccccc21 + [H]; 384
H: c1ccc2[nH]ccc2c1 (indole); C1=Cc2ccccc2[N]1 + [H]; 386
fluoromethyl: FCc1c[nH]c2ccccc12; FCC1=C[N]c2ccccc21 + [H]; 388
cyano: N#Cc1c[nH]c2ccccc12; N#CC1=C[N]c2ccccc21 + [H]; 389
carbamoyl: NC(=O)c1c[nH]c2ccccc12; NC(=O)C1=C[N]c2ccccc21 + [H]; 390
acetyl: CC(=O)c1c[nH]c2ccccc12; CC(=O)C1=C[N]c2ccccc21 + [H]; 392
dihydroxyboryl: OB(O)c1c[nH]c2ccccc12; OB(O)C1=C[N]c2ccccc21 + [H]; 392
silyl: [SiH3]c1c[nH]c2ccccc12; [SiH3]C1=C[N]c2ccccc21 + [H]; 392
methoxycarbonyl: COC(=O)c1c[nH]c2ccccc12; COC(=O)C1=C[N]c2ccccc21 + [H]; 394
difluoromethyl: FC(F)c1c[nH]c2ccccc12; FC(F)C1=C[N]c2ccccc21 + [H]; 394
carboxy: O=C(O)c1c[nH]c2ccccc12; O=C(O)C1=C[N]c2ccccc21 + [H]; 397
nitro: O=[N+]([O-])c1c[nH]c2ccccc12; O=[N+]([O-])C1=C[N]c2ccccc21 + [H]; 399
trifluoromethyl: FC(F)(F)c1c[nH]c2ccccc12; FC(F)(F)C1=C[N]c2ccccc21 + [H]; 400
methylsulfonyl: CS(=O)(=O)c1c[nH]c2ccccc12; CS(=O)(=O)C1=C[N]c2ccccc21 + [H]; 404

vinyl: C=CCOC(=O)C(N)Br; C=C[CH]OC(=O)C(N)Br + [H]; 351
phenyl: NC(Br)C(=O)OCc1ccccc1; NC(Br)C(=O)O[CH]c1ccccc1 + [H]; 363
ethynyl: C#CCOC(=O)C(N)Br; C#C[CH]OC(=O)C(N)Br + [H]; 368
formyl: NC(Br)C(=O)OCC=O; NC(Br)C(=O)O[CH]C=O + [H]; 378
cyano: N#CCOC(=O)C(N)Br; N#C[CH]OC(=O)C(N)Br + [H]; 382
acetyl: CC(=O)COC(=O)C(N)Br; CC(=O)[CH]OC(=O)C(N)Br + [H]; 384
carboxy: NC(Br)C(=O)OCC(=O)O; NC(Br)C(=O)O[CH]C(=O)O + [H]; 393
methylthio: CSCOC(=O)C(N)Br; CS[CH]OC(=O)C(N)Br + [H]; 396
carbamoyl: NC(=O)COC(=O)C(N)Br; NC(=O)[CH]OC(=O)C(N)Br + [H]; 398
dimethylamino: CN(C)COC(=O)C(N)Br; CN(C)[CH]OC(=O)C(N)Br + [H]; 403
mercapto: NC(Br)C(=O)OCS; NC(Br)C(=O)O[CH]S + [H]; 406
methoxycarbonyl: COC(=O)COC(=O)C(N)Br; COC(=O)[CH]OC(=O)C(N)Br + [H]; 407
methoxy: COCOC(=O)C(N)Br; CO[CH]OC(=O)C(N)Br + [H]; 411
methyl: CCOC(=O)C(N)Br; C[CH]OC(=O)C(N)Br + [H]; 412
aminomethyl: NCCOC(=O)C(N)Br; NC[CH]OC(=O)C(N)Br + [H]; 413
hydroxy: NC(Br)C(=O)OCO; NC(Br)C(=O)O[CH]O + [H]; 413
amino: NCOC(=O)C(N)Br; N[CH]OC(=O)C(N)Br + [H]; 413
chloro: NC(Br)C(=O)OCCl; NC(Br)C(=O)O[CH]Cl + [H]; 414
cyclopropyl: NC(Br)C(=O)OCC1CC1; NC(Br)C(=O)O[CH]C1CC1 + [H]; 414
ethyl: CCCOC(=O)C(N)Br; CC[CH]OC(=O)C(N)Br + [H]; 415
benzyl: NC(Br)C(=O)OCCc1ccccc1; NC(Br)C(=O)O[CH]Cc1ccccc1 + [H]; 415
isopropyl: CC(C)COC(=O)C(N)Br; CC(C)[CH]OC(=O)C(N)Br + [H]; 416
tert-butyl: CC(C)(C)COC(=O)C(N)Br; CC(C)(C)[CH]OC(=O)C(N)Br + [H]; 416
bromo: NC(Br)C(=O)OCBr; NC(Br)C(=O)O[CH]Br + [H]; 418
acetamido: CC(=O)NCOC(=O)C(N)Br; CC(=O)N[CH]OC(=O)C(N)Br + [H]; 418
H: COC(=O)C(N)Br; [CH2]OC(=O)C(N)Br + [H]; 419
hydroxymethyl: NC(Br)C(=O)OCCO; NC(Br)C(=O)O[CH]CO + [H]; 421
trifluoromethyl: NC(Br)C(=O)OCC(F)(F)F; NC(Br)C(=O)O[CH]C(F)(F)F + [H]; 421
methylsulfonyl: CS(=O)(=O)COC(=O)C(N)Br; CS(=O)(=O)[CH]OC(=O)C(N)Br + [H]; 421
nitro: NC(Br)C(=O)OC[N+](=O)[O-]; NC(Br)C(=O)O[CH][N+](=O)[O-] + [H]; 422
acetoxy: CC(=O)OCOC(=O)C(N)Br; CC(=O)O[CH]OC(=O)C(N)Br + [H]; 423
fluoro: NC(Br)C(=O)OCF; NC(Br)C(=O)O[CH]F + [H]; 427

vinyl: C=CC(C)(C)CBr; C=C[C](C)C + [CH2]Br; 306
formyl: CC(C)(C=O)CBr; C[C](C)C=O + [CH2]Br; 317
phenyl: CC(C)(CBr)c1ccccc1; C[C](C)c1ccccc1 + [CH2]Br; 318
ethynyl: C#CC(C)(C)CBr; C#C[C](C)C + [CH2]Br; 319
acetyl: CC(=O)C(C)(C)CBr; C[C](C)C(C)=O + [CH2]Br; 324
cyano: CC(C)(C#N)CBr; C[C](C)C#N + [CH2]Br; 327
carboxy: CC(C)(CBr)C(=O)O; C[C](C)C(=O)O + [CH2]Br; 331
dimethylamino: CN(C)C(C)(C)CBr; C[C](C)N(C)C + [CH2]Br; 334
methoxycarbonyl: COC(=O)C(C)(C)CBr; COC(=O)[C](C)C + [CH2]Br; 335
carbamoyl: CC(C)(CBr)C(N)=O; C[C](C)C(N)=O + [CH2]Br; 340
nitro: CC(C)(CBr)[N+](=O)[O-]; C[C](C)[N+](=O)[O-] + [CH2]Br; 343
methylthio: CSC(C)(C)CBr; CS[C](C)C + [CH2]Br; 348
amino: CC(C)(N)CBr; C[C](C)N + [CH2]Br; 349
mercapto: CC(C)(S)CBr; C[C](C)S + [CH2]Br; 352
tert-butyl: CC(C)(C)C(C)(C)CBr; C[C](C)C(C)(C)C + [CH2]Br; 353
methoxy: COC(C)(C)CBr; CO[C](C)C + [CH2]Br; 355
cyclopropyl: CC(C)(CBr)C1CC1; C[C](C)C1CC1 + [CH2]Br; 358
methylsulfonyl: CC(C)(CBr)S(C)(=O)=O; C[C](C)S(C)(=O)=O + [CH2]Br; 359
acetamido: CC(=O)NC(C)(C)CBr; C[C](C)NC(C)=O + [CH2]Br; 359
isopropyl: CC(C)C(C)(C)CBr; C[C](C)C(C)C + [CH2]Br; 362
chloro: CC(C)(Cl)CBr; C[C](C)Cl + [CH2]Br; 364
hydroxy: CC(C)(O)CBr; C[C](C)O + [CH2]Br; 365
trifluoromethyl: CC(C)(CBr)C(F)(F)F; C[C](C)C(F)(F)F + [CH2]Br; 365
ethyl: CCC(C)(C)CBr; CC[C](C)C + [CH2]Br; 368
methyl: CC(C)(C)CBr; C[C](C)C + [CH2]Br; 368
bromo: CC(C)(Br)CBr; C[C](C)Br + [CH2]Br; 369
benzyl: CC(C)(CBr)Cc1ccccc1; C[C](C)Cc1ccccc1 + [CH2]Br; 370
acetoxy: CC(=O)OC(C)(C)CBr; C[C](C)OC(C)=O + [CH2]Br; 370
H: CC(C)CBr; C[CH]C + [CH2]Br; 371
aminomethyl: CC(C)(CN)CBr; C[C](C)CN + [CH2]Br; 371
hydroxymethyl: CC(C)(CO)CBr; C[C](C)CO + [CH2]Br; 373
fluoro: CC(C)(F)CBr; C[C](C)F + [CH2]Br; 374